Computed electron affinities of radicals (gas phase, 298.15 K, ±0.6 kcal/mol)

radical,anion,electron affinity (kcal/mol)
[O]c1cccc2cc([N+](=O)[O-])[nH]c12,O=[N+]([O-])c1cc2cccc([O-])c2[nH]1,63.1
O=[N+]([O-])C1=Cc2cccc(O)c2[N]1,O=[N+]([O-])c1cc2cccc(O)c2[n-]1,77.1
CCCOC(=O)[CH]OC(C)=O,CCCOC(=O)[CH-]OC(C)=O,41.5
[CH2]C(=O)OCC(=O)OCCC,[CH2-]C(=O)OCC(=O)OCCC,48.5
O=S(=O)([N]c1ccnnn1)C1CCCC1,O=S(=O)([N-]c1ccnnn1)C1CCCC1,93.5
O=S(=O)(Nc1ccnnn1)[C]1CCCC1,O=S(=O)(Nc1ccnnn1)[C-]1CCCC1,57.2
[CH2]C(=O)NCc1ccccc1N(C)C,[CH2-]C(=O)NCc1ccccc1N(C)C,36.9
CC(=O)[N]Cc1ccccc1N(C)C,CC(=O)[N-]Cc1ccccc1N(C)C,63.2
[CH2]C(=O)CC(C)(C)C,[CH2-]C(=O)CC(C)(C)C,44.1
CC(=O)[CH]C(C)(C)C,CC(=O)[CH-]C(C)(C)C,42.1
[NH]S(=O)(=O)C1(C(F)F)CCCCCC1C(=O)O,[NH-]S(=O)(=O)C1(C(F)F)CCCCCC1C(=O)O,91.5
NS(=O)(=O)C1(C(F)F)CCCCC[C]1C(=O)O,NS(=O)(=O)C1(C(F)F)CCCCC[C-]1C(=O)O,61.7
NS(=O)(=O)C1(C(F)F)CCCCCC1C([O])=O,NS(=O)(=O)C1(C(F)F)CCCCCC1C(=O)[O-],99.7
COCC1=CC(COC)=N[N]1,COCc1cc(COC)[n-]n1,73.1
CC([O])=Cc1ccc(Cl)cc1,CC([O-])=Cc1ccc(Cl)cc1,52.2
[CH2]C(=O)OCC(C)C(C)C,[CH2-]C(=O)OCC(C)C(C)C,42.5